## Computed enthalpies of isomers (gas phase, 298.15 K)

### C7H13O2P (±0.009 eV)

isomer: relative enthalpy (eV)
- CP(C)/C=C(/O)C[C@@H]1CO1: 0.013
- CP(C)/C=C(\O)C[C@@H]1CO1: 0.000

### C7H12N2Si (±0.02 eV)

- [SiH3]c1cc(C2CCC2)[nH]n1: 2.597
- CC(C)c1ccnc([SiH3])n1: 1.437
- CC(C)c1nccc([SiH3])n1: 1.398
- C[Si](C)(C)c1cccnn1: 1.222
- C[Si](C)(C)c1cnccn1: 0.475
- C[Si](C)(C)c1ncccn1: 0.334
- C[Si](C)(C)c1ccncn1: 0.295
- N[SiH2]Cc1ccc(N)cc1: 0.000

### C12H10BClO2 (±0.03 eV)

- OB(O)c1cccc(-c2ccc(Cl)cc2)c1: 0.002
- OB(O)c1ccc(-c2ccc(Cl)cc2)cc1: 0.000

### C10H21O4P (±0.03 eV)

- COP(=O)(OC)OC/C=C/CC(C)(C)C: 1.896
- CC(C)(C)[C@@H]1CCC[C@H](OP(=O)(O)O)C1: 0.000